## Calculated geometry and vibrations (gas phase, Å, at the energy minimum)

### O=N[C@@H](CC(F)(F)F)C(=O)O, C4H4F3NO3

Vibrational wavenumbers, cm⁻¹: 37, 47, 58, 85, 140, 203, 263, 299, 332, 391, 476, 525, 548, 573, 614, 651, 679, 740, 800, 861, 915, 966, 1104, 1151, 1174, 1204, 1212, 1283, 1312, 1328, 1390, 1452, 1469, 1622, 1822, 3093, 3100, 3155, 3766
Zero-point energy: 244.3 kJ/mol
Entropy at 298.15 K (vibrations below 60 cm^-1 counted as 60): 434.5 J/(mol K)
Rotational constants (GHz): 1.779, 0.710, 0.618

15
O=N[C@@H](CC(F)(F)F)C(=O)O
H -0.2044 -2.9107 -2.1063
C 0.1978 -1.3174 -1.2220
F -1.6986 1.9283 0.2474
C -0.4835 1.8054 0.8040
O 1.1714 -0.9136 1.8574
F 0.0522 3.0247 0.8628
H 0.4504 1.2341 -0.9998
H -1.2527 -0.5826 0.1387
H 1.3826 0.8772 0.4525
C -0.1688 -0.5441 0.0277
F -0.6759 1.3864 2.0612
N 0.3260 -1.4278 1.1881
O 1.0394 -0.9789 -2.0080
O -0.5205 -2.4425 -1.3226
C 0.3845 0.8616 0.0190

### O=N[C@@H](CC(F)(F)F)[C@@H]1CO1, C5H6F3NO2

Vibrational wavenumbers, cm⁻¹: 40, 61, 72, 85, 138, 201, 262, 293, 359, 378, 454, 509, 538, 543, 646, 679, 819, 841, 863, 896, 978, 1000, 1014, 1102, 1127, 1167, 1178, 1188, 1197, 1266, 1288, 1304, 1321, 1344, 1427, 1443, 1485, 1538, 1595, 3077, 3082, 3125, 3141, 3147, 3222
Zero-point energy: 307.6 kJ/mol
Entropy at 298.15 K (vibrations below 60 cm^-1 counted as 60): 432.9 J/(mol K)
Rotational constants (GHz): 1.560, 0.771, 0.601

17
O=N[C@@H](CC(F)(F)F)[C@@H]1CO1
F -0.6282 1.8583 -2.0966
O -1.5961 -0.2330 1.6118
F 1.2560 0.8695 -2.4227
C -0.7116 -1.3490 1.7730
C 0.3928 0.4787 0.2718
H 0.1599 -1.1470 -1.1175
H -0.7051 -2.0466 0.9457
C -0.2590 -0.1575 -0.9393
C -0.1970 0.0053 1.5843
H 0.1869 0.5348 2.4490
F -0.5534 0.0437 -3.2566
H 0.3571 1.5682 0.2376
C -0.0447 0.6563 -2.1849
H -1.3325 -0.2469 -0.7822
N 1.8340 0.0562 0.3326
O 2.5431 0.8920 0.8308
H -0.7024 -1.7829 2.7632

### O=N[C@@H](CC(F)(F)F)[C@H]1CO1, C5H6F3NO2

Vibrational wavenumbers, cm⁻¹: 36, 53, 70, 95, 126, 191, 276, 302, 348, 373, 435, 471, 537, 545, 634, 666, 833, 844, 866, 890, 958, 1007, 1079, 1103, 1119, 1164, 1176, 1184, 1209, 1268, 1282, 1287, 1308, 1351, 1421, 1454, 1477, 1535, 1598, 3077, 3086, 3123, 3137, 3140, 3223
Zero-point energy: 307.2 kJ/mol
Entropy at 298.15 K (vibrations below 60 cm^-1 counted as 60): 434.0 J/(mol K)
Rotational constants (GHz): 1.741, 0.715, 0.581

17
O=N[C@@H](CC(F)(F)F)[C@H]1CO1
H 1.0586 0.9047 -1.1415
C -0.1735 -0.1317 0.2706
O -1.0172 -0.5927 2.3156
F 2.0878 2.7900 0.3081
N -0.0166 -0.6888 1.6523
H -1.1115 0.4209 0.2085
C 0.9986 2.0767 0.6066
H -2.4072 -1.3921 -0.7942
C -1.4882 -1.8591 -1.1237
H 1.9507 0.2292 0.2316
C 1.0311 0.7316 -0.0669
F 0.9429 1.9665 1.9393
C -0.2159 -1.3267 -0.6480
H -1.5523 -2.8956 -1.4240
H 0.6433 -1.9871 -0.5942
F -0.0659 2.7935 0.2262
O -0.6650 -1.0395 -1.9662

### O=N[C@@H](CC(F)F)C(=O)O, C4H5F2NO3

Vibrational wavenumbers, cm⁻¹: 44, 52, 81, 106, 138, 207, 282, 306, 351, 489, 519, 550, 575, 623, 690, 730, 830, 861, 914, 1073, 1121, 1138, 1156, 1182, 1195, 1262, 1309, 1355, 1409, 1425, 1448, 1472, 1607, 1816, 3082, 3086, 3127, 3147, 3764
Zero-point energy: 266.3 kJ/mol
Entropy at 298.15 K (vibrations below 60 cm^-1 counted as 60): 420.1 J/(mol K)
Rotational constants (GHz): 1.728, 0.922, 0.733

15
O=N[C@@H](CC(F)F)C(=O)O
O 0.1533 -0.2593 -2.6247
N -1.3771 1.4447 -0.9270
H 1.1122 -1.4703 1.0188
C -0.1704 -0.6009 -1.3729
O -2.1494 1.7104 -0.0500
F 2.0868 0.2567 1.1838
C 0.9785 -0.4890 1.4671
O -0.4217 -1.7233 -1.0231
F 0.9358 -0.6397 2.8143
H 0.1076 -1.0638 -3.1579
C -0.2559 0.2417 1.0096
C -0.1963 0.6026 -0.4544
H -0.3457 1.1486 1.6052
H -1.1231 -0.3842 1.2107
H 0.6654 1.2261 -0.6995

### O=N[C@@H](CC(F)F)[C@@H]1CO1, C5H7F2NO2

Vibrational wavenumbers, cm⁻¹: 45, 49, 78, 94, 135, 227, 265, 312, 340, 437, 497, 520, 568, 617, 828, 881, 885, 943, 960, 1033, 1097, 1102, 1127, 1158, 1166, 1170, 1194, 1246, 1276, 1286, 1326, 1354, 1406, 1446, 1457, 1488, 1534, 1600, 3063, 3089, 3100, 3115, 3123, 3135, 3213
Zero-point energy: 328.9 kJ/mol
Entropy at 298.15 K (vibrations below 60 cm^-1 counted as 60): 422.2 J/(mol K)
Rotational constants (GHz): 1.727, 0.908, 0.681

17
O=N[C@@H](CC(F)F)[C@@H]1CO1
F -0.4231 -1.0409 -2.0492
C 0.3072 -0.4871 0.6728
N 0.3271 -0.8566 2.1240
O 2.0121 1.2988 0.7521
C -1.3211 -0.4046 -1.2481
H -1.8364 -0.2780 0.8033
H 1.2970 2.5358 -0.8201
H -0.0434 1.6407 1.1169
H -1.2321 0.6638 -1.4387
C -1.1035 -0.8008 0.1875
H -1.2952 -1.8706 0.2701
F -2.5579 -0.7971 -1.6426
H 1.7469 0.8169 -1.3009
C 0.6352 0.9756 0.5921
H 1.0581 -1.0797 0.1505
C 1.4149 1.5001 -0.5294
O 1.0142 -1.8165 2.3598

### O=N[C@@H](CC(F)F)Oc1ccccc1, C9H9F2NO2

Vibrational wavenumbers, cm⁻¹: 31, 49, 53, 87, 100, 154, 165, 223, 296, 307, 345, 418, 431, 475, 509, 514, 572, 621, 626, 700, 763, 776, 810, 831, 837, 903, 906, 979, 989, 999, 1018, 1048, 1104, 1113, 1136, 1155, 1170, 1177, 1200, 1233, 1270, 1280, 1329, 1345, 1360, 1391, 1414, 1442, 1475, 1493, 1533, 1614, 1643, 1652, 3051, 3076, 3122, 3142, 3188, 3195, 3206, 3212, 3217
Zero-point energy: 451.4 kJ/mol
Entropy at 298.15 K (vibrations below 60 cm^-1 counted as 60): 473.8 J/(mol K)
Rotational constants (GHz): 1.191, 0.382, 0.331

23
O=N[C@@H](CC(F)F)Oc1ccccc1
H -1.6339 -0.3675 -0.5960
H -1.6503 2.1141 1.3339
C 3.1227 0.5976 -0.6159
H -2.1680 -0.1046 2.4004
C 0.8541 -0.8963 -1.2307
N -1.4838 -2.0193 0.6537
C 0.8860 -0.1022 -0.0917
O -0.1571 0.0199 0.7976
H 4.0001 1.1783 -0.3696
C -2.4410 0.0764 1.3609
H 1.9445 -1.5486 -2.9494
H 2.0136 1.2488 1.1153
C 2.0184 0.6441 0.2202
H -0.0055 -1.5020 -1.4748
F -3.5406 2.0516 1.9516
F -2.9464 1.8066 -0.1395
C -1.3858 -0.5265 0.4572
H -3.4068 -0.3857 1.1630
C 1.9700 -0.9283 -2.0651
C 3.1032 -0.1867 -1.7667
C -2.5668 1.5606 1.1444
O -0.4905 -2.5081 1.1190
H 3.9639 -0.2222 -2.4179